# Bonds broken and formed, calculated (isolated molecules, 298.15 K, bond dissociation enthalpies in kJ/mol, machine-learned potential, ±2 kJ/mol)

C#CC1(C)CCCNC1 + F (hydrogen fluoride) -> C#CF (fluoroacetylene) + CC1CCCNC1
Broken: C-C in C#CC1(C)CCCNC1 521, F-H in F (hydrogen fluoride) 570
Formed: C-F in C#CF (fluoroacetylene) 542, C-H in CC1CCCNC1 409
ΔH = 1091 - 951 = 140 kJ/mol

CSc1ncccc1CO + C (methane) -> CCO (ethanol) + CSc1ccccn1 (2-methylthiopyridine)
Broken: C-C in CSc1ncccc1CO 422, C-H in C (methane) 438
Formed: C-C in CCO (ethanol) 364, C-H in CSc1ccccn1 (2-methylthiopyridine) 475
ΔH = 860 - 839 = 21 kJ/mol

COCCC[N+](C)(C)[O-] + OO (hydrogen peroxide) -> COCO + C[N+](C)([O-])CCO
Broken: C-C in COCCC[N+](C)(C)[O-] 365, O-O in OO (hydrogen peroxide) 210
Formed: C-O in COCO 409, C-O in C[N+](C)([O-])CCO 416
ΔH = 575 - 825 = -250 kJ/mol

COCc1ccncc1 + OO (hydrogen peroxide) -> Oc1ccncc1 + COCO
Broken: C-C in COCc1ccncc1 412, O-O in OO (hydrogen peroxide) 210
Formed: C-O in Oc1ccncc1 470, C-O in COCO 409
ΔH = 622 - 879 = -257 kJ/mol

Clc1ccc(C(Cl)CCBr)cc1 + C (methane) -> CCl (chloromethane) + Clc1ccc(CCCBr)cc1
Broken: Cl-C in Clc1ccc(C(Cl)CCBr)cc1 305, C-H in C (methane) 438
Formed: Cl-C in CCl (chloromethane) 350, C-H in Clc1ccc(CCCBr)cc1 371
ΔH = 743 - 721 = 22 kJ/mol

CSC(C)c1cn[nH]n1 + Cl (hydrogen chloride) -> CSC(C)Cl + c1cn[nH]n1
Broken: C-C in CSC(C)c1cn[nH]n1 436, Cl-H in Cl (hydrogen chloride) 431
Formed: C-Cl in CSC(C)Cl 327, C-H in c1cn[nH]n1 502
ΔH = 867 - 829 = 38 kJ/mol